Electron affinities of radicals (computed, gas phase, 298.15 K, ±0.02 eV)

| radical | anion | electron affinity (eV) |
| --- | --- | --- |
| N#C[CH]C(=O)CCC(=O)c1ccc(Cl)cc1 | N#C[CH-]C(=O)CCC(=O)c1ccc(Cl)cc1 | 3.207 |
| N#CCC(=O)[CH]CC(=O)c1ccc(Cl)cc1 | N#CCC(=O)[CH-]CC(=O)c1ccc(Cl)cc1 | 3.016 |
| N#CCC(=O)C[CH]C(=O)c1ccc(Cl)cc1 | N#CCC(=O)C[CH-]C(=O)c1ccc(Cl)cc1 | 3.021 |
| CC(C)COC(=O)[CH]P(C)C | CC(C)COC(=O)[CH-]P(C)C | 2.065 |
| CO[C](N)C(=O)NCC#N | CO[C-](N)C(=O)NCC#N | 1.363 |
| COC([NH])C(=O)NCC#N | COC([NH-])C(=O)NCC#N | 2.250 |
| COC(N)C(=O)[N]CC#N | COC(N)C(=O)[N-]CC#N | 3.626 |
| COC(N)C(=O)N[CH]C#N | COC(N)C(=O)N[CH-]C#N | 1.639 |
| [O]C(=O)C(CO)CC1CO1 | O=C([O-])C(CO)CC1CO1 | 3.922 |
| O=C(O)[C](CO)CC1CO1 | O=C(O)[C-](CO)CC1CO1 | 2.081 |
| CCC1C[N]C(NO)C1 | CCC1C[N-]C(NO)C1 | 1.504 |
| CCC1CNC([N]O)C1 | CCC1CNC([N-]O)C1 | 0.534 |
| CCC1CNC(N[O])C1 | CCC1CNC(N[O-])C1 | 0.802 |
| C=COC(C=Cc1ccc([NH])cc1)N(C)C | C=COC(C=Cc1ccc([NH-])cc1)N(C)C | 1.917 |
| [O]B(O)CC(=C=O)CF | O=C=C(CF)CB([O-])O | 3.391 |
| N#C[CH]OC(=O)c1cccc(C(F)(F)F)c1 | N#C[CH-]OC(=O)c1cccc(C(F)(F)F)c1 | 2.090 |